# Computed conformers (isolated molecules, atoms numbered as in the SMILES, hydrogens last, machine-learned potential, ±0.1 kcal/mol)

## NC(=O)c1ccnc(Br)c1C(=O)O

| conformer | shape | ΔE (kcal/mol) |
| --- | --- | --- |
| 1 | H14-N1-C2-O3 -3°; N1-C2-C4-C5 -148°; C8-C10-C11-O12 101°; C10-C11-O13-H18 178°; hydrogen bond N1-H···O12 2.08 Å | 0.00 |
| 2 | H14-N1-C2-O3 161°; N1-C2-C4-C5 -40°; C8-C10-C11-O12 107°; C10-C11-O13-H18 -179° | 1.43 |
| 3 | H14-N1-C2-O3 166°; N1-C2-C4-C5 146°; C8-C10-C11-O12 88°; C10-C11-O13-H18 176° | 1.51 |
| 4 | H14-N1-C2-O3 171°; N1-C2-C4-C5 -51°; C8-C10-C11-O12 54°; C10-C11-O13-H18 -21°; hydrogen bond O13-H···O3 1.81 Å | 3.59 |

## CC(=O)[SiH2]Cc1ccncc1

| conformer | shape | ΔE (kcal/mol) |
| --- | --- | --- |
| 1 | C1-C2-Si4-C5 142°; C2-Si4-C5-C6 -66°; Si4-C5-C6-C7 89° | 0.00 |
| 2 | C1-C2-Si4-C5 -152°; C2-Si4-C5-C6 70°; Si4-C5-C6-C7 92° | 0.01 |
| 3 | C1-C2-Si4-C5 -156°; C2-Si4-C5-C6 70°; Si4-C5-C6-C7 88° | 0.02 |
| 4 | C1-C2-Si4-C5 119°; C2-Si4-C5-C6 -61°; Si4-C5-C6-C7 91° | 0.07 |
| 5 | C1-C2-Si4-C5 179°; C2-Si4-C5-C6 -180°; Si4-C5-C6-C7 -89° | 0.98 |

## COCCOC(=O)/C=C/c1ccc(C)cc1

| conformer | shape | ΔE (kcal/mol) |
| --- | --- | --- |
| 1 | C1-O2-C3-C4 -175°; O2-C3-C4-O5 69°; C3-C4-O5-C6 83°; C4-O5-C6-O7 0°; O5-C6-C8-C9 -178° | 0.00 |
| 2 | C1-O2-C3-C4 -178°; O2-C3-C4-O5 71°; C3-C4-O5-C6 -179°; C4-O5-C6-O7 -1°; O5-C6-C8-C9 180° | 0.26 |
| 3 | C1-O2-C3-C4 -74°; O2-C3-C4-O5 -62°; C3-C4-O5-C6 101°; C4-O5-C6-O7 6°; O5-C6-C8-C9 -179° | 0.31 |
| 4 | C1-O2-C3-C4 178°; O2-C3-C4-O5 176°; C3-C4-O5-C6 84°; C4-O5-C6-O7 0°; O5-C6-C8-C9 -180° | 0.44 |
| 5 | C1-O2-C3-C4 176°; O2-C3-C4-O5 -70°; C3-C4-O5-C6 -178°; C4-O5-C6-O7 1°; O5-C6-C8-C9 2° | 0.77 |

## C[Si](C)(C)c1ccc(S(C)(=O)=O)[nH]1

| conformer | shape | ΔE (kcal/mol) |
| --- | --- | --- |
| 1 | C1-Si2-C5-C6 31°; C7-C8-S9-C10 79° | 0.00 |
| 2 | C1-Si2-C5-C6 -157°; C7-C8-S9-C10 78° | 0.01 |

## [SiH3]CC=C=CBr

| conformer | shape | ΔE (kcal/mol) |
| --- | --- | --- |
| 1 | Si1-C2-C3-C4 104° | 0.00 |
| 2 | Si1-C2-C3-C4 -102° | 0.04 |
| 3 | Si1-C2-C3-C4 -106° | 0.04 |

## Cc1ccc2c(NC(=O)N[C@H]3C[C@@H]([Si](C)(C)C)C3)ccnc2c1

| conformer | shape | ΔE (kcal/mol) |
| --- | --- | --- |
| 1 | C5-C6-N7-C8 -175°; C6-N7-C8-O9 3°; N7-C8-N10-C11 174°; C8-N10-C11-C12 169°; C12-C13-Si14-C15 174° | 0.00 |
| 2 | C5-C6-N7-C8 -179°; C6-N7-C8-O9 -1°; N7-C8-N10-C11 173°; C8-N10-C11-C12 150°; C12-C13-Si14-C15 -67° | 0.10 |
| 3 | C5-C6-N7-C8 178°; C6-N7-C8-O9 1°; N7-C8-N10-C11 11°; C8-N10-C11-C12 67°; C12-C13-Si14-C15 -62° | 0.15 |
| 4 | C5-C6-N7-C8 -179°; C6-N7-C8-O9 2°; N7-C8-N10-C11 12°; C8-N10-C11-C12 174°; C12-C13-Si14-C15 -70° | 0.16 |
| 5 | C5-C6-N7-C8 150°; C6-N7-C8-O9 172°; N7-C8-N10-C11 -173°; C8-N10-C11-C12 170°; C12-C13-Si14-C15 -71° | 0.56 |